# Vibrations, computed (isolated molecules, harmonic)

## Cc1ccc(C[C@@H](C#N)[C@@H]2CO2)cc1, C12H13NO

Harmonic vibrations (cm^-1): 26, 34, 48, 62, 90, 137, 158, 174, 246, 300, 334, 378, 383, 415, 452, 467, 502, 527, 650, 658, 714, 750, 822, 832, 847, 856, 877, 886, 948, 967, 987, 992, 1014, 1040, 1046, 1065, 1100, 1130, 1141, 1164, 1184, 1207, 1230, 1232, 1247, 1256, 1292, 1308, 1331, 1354, 1379, 1418, 1446, 1456, 1491, 1497, 1502, 1536, 1557, 1623, 1666, 2290, 3039, 3055, 3064, 3106, 3110, 3118, 3128, 3154, 3165, 3172, 3181, 3188, 3217
Zero-point energy: 139.3 kcal/mol
Entropy at 298.15 K (vibrations below 60 cm^-1 counted as 60): 487.7 J/(mol K)
Rotational constants (GHz): 1.184, 0.431, 0.364

## O=[N+]([O-])[C@@H]1C=C1CF, C4H4FNO2

Harmonic vibrations (cm^-1): 45, 67, 122, 207, 294, 349, 402, 562, 711, 751, 766, 820, 912, 998, 1022, 1037, 1083, 1108, 1179, 1277, 1307, 1401, 1420, 1497, 1616, 1856, 3062, 3111, 3179, 3317
Zero-point energy: 50.7 kcal/mol
Entropy at 298.15 K (vibrations below 60 cm^-1 counted as 60): 368.8 J/(mol K)
Rotational constants (GHz): 5.301, 1.094, 1.044

## O=C(O)c1cccc(/C=C(/c2ncc(F)[nH]2)[N+](=O)[O-])c1S, C12H8FN3O4S

Harmonic vibrations (cm^-1): 23, 30, 31, 43, 46, 75, 104, 136, 156, 200, 210, 230, 250, 284, 313, 327, 366, 371, 383, 391, 456, 463, 484, 509, 524, 558, 583, 602, 627, 648, 671, 677, 695, 716, 735, 767, 773, 789, 825, 829, 861, 881, 919, 948, 958, 988, 999, 1037, 1074, 1079, 1153, 1161, 1174, 1198, 1211, 1234, 1285, 1299, 1305, 1320, 1388, 1390, 1440, 1461, 1470, 1494, 1524, 1586, 1614, 1628, 1645, 1698, 1763, 2659, 3157, 3180, 3211, 3236, 3285, 3641, 3776
Zero-point energy: 121.8 kcal/mol
Entropy at 298.15 K (vibrations below 60 cm^-1 counted as 60): 581.0 J/(mol K)
Rotational constants (GHz): 0.703, 0.136, 0.120

## C#C[P@@H]Cc1ccc(C)cc1, C10H11P

Harmonic vibrations (cm^-1): 16, 32, 61, 85, 120, 186, 267, 292, 327, 377, 390, 413, 461, 532, 628, 631, 649, 660, 693, 717, 747, 773, 831, 848, 851, 884, 950, 959, 980, 1009, 1040, 1064, 1126, 1165, 1203, 1221, 1242, 1265, 1324, 1348, 1417, 1444, 1459, 1497, 1502, 1555, 1622, 1665, 2094, 2404, 3038, 3046, 3100, 3104, 3126, 3161, 3168, 3180, 3187, 3453
Zero-point energy: 109.5 kcal/mol
Entropy at 298.15 K (vibrations below 60 cm^-1 counted as 60): 449.4 J/(mol K)
Rotational constants (GHz): 1.893, 0.556, 0.483

## N#Cc1ccc(F)s1, C5H2FNS

Harmonic vibrations (cm^-1): 114, 143, 276, 363, 447, 447, 510, 543, 559, 654, 730, 745, 810, 897, 1044, 1174, 1238, 1249, 1369, 1514, 1602, 2275, 3235, 3252
Zero-point energy: 36.0 kcal/mol
Entropy at 298.15 K (vibrations below 60 cm^-1 counted as 60): 344.4 J/(mol K)
Rotational constants (GHz): 5.089, 1.166, 0.949

## C[S@@](=O)c1ncccc1C(F)(F)F, C7H6F3NOS

Harmonic vibrations (cm^-1): 38, 88, 90, 146, 157, 190, 235, 240, 282, 335, 352, 379, 402, 477, 499, 524, 588, 620, 642, 682, 724, 770, 809, 828, 954, 974, 983, 1010, 1051, 1080, 1130, 1146, 1165, 1190, 1222, 1256, 1281, 1323, 1346, 1446, 1460, 1472, 1486, 1610, 1632, 3049, 3160, 3166, 3187, 3214, 3229
Zero-point energy: 79.1 kcal/mol
Entropy at 298.15 K (vibrations below 60 cm^-1 counted as 60): 450.1 J/(mol K)
Rotational constants (GHz): 0.838, 0.811, 0.480